**Calculated tautomers (isolated molecules, 298.15 K, from a machine-learned potential, ±2 kJ/mol)**

tautomer A: tautomer B | ΔH (A to B) (kJ/mol) | ΔG (A to B) (kJ/mol)
COC(=O)C=C(O)OCN(C)C: COC(=O)CC(=O)OCN(C)C | -34.7 | -39.5
COC(O)=CC(=O)OCN(C)C: COC(=O)CC(=O)OCN(C)C | -47.3 | -52.4
O=CCOC(O)=Cc1ccco1: O=CCOC(=O)Cc1ccco1 | -77.0 | -79.0
OC=COC(O)=Cc1ccco1: O=CCOC(=O)Cc1ccco1 | -102.6 | -103.2
O=C(Cc1ccco1)OC=CO: O=CCOC(=O)Cc1ccco1 | -25.7 | -25.0
C=C(O)N1CC(N)C=C1O: CC(=O)N1CC(N)CC1=O | -190.2 | -190.8
CC(=O)N1CC(N)C=C1O: CC(=O)N1CC(N)CC1=O | -75.5 | -74.2
C=C(O)N1CC(N)CC1=O: CC(=O)N1CC(N)CC1=O | -72.4 | -75.0
CCCC(N=O)Oc1ccccc1: CCCC(=NO)Oc1ccccc1 | -75.2 | -73.7
C=CC(N)=C(O)OCC#N: C=CC(N)C(=O)OCC#N | -67.5 | -67.8
C=CC(=N)C(O)OCC#N: C=CC(N)C(=O)OCC#N | -60.2 | -61.1
OC=COC(F)(F)F: O=CCOC(F)(F)F | -23.8 | -27.3